**Reaction enthalpies from bond strengths (calculated, isolated molecules, 298.15 K, bond dissociation enthalpies in kcal/mol, machine-learned potential, ±0.6 kcal/mol)**

CC(=O)NCC(=O)N(C)Cc1ccccc1 + Br -> CC(=O)NCC(=O)Br + CNCc1ccccc1; broken C-N in CC(=O)NCC(=O)N(C)Cc1ccccc1 95.3, Br-H in Br 87.2; formed C-Br in CC(=O)NCC(=O)Br 69.8, N-H in CNCc1ccccc1 94.6; ΔH 182.5 - 164.4 = 18.1 kcal/mol